One bond to hydrogen stretched or pressed: computed positions (bohr) and forces (hartree/bohr, ±0.00018); atoms in the order of the SMILES, hydrogens last

molecule,bond,relaxed length (bohr),length (bohr),"force on H, away from its neighbour (hartree/bohr)",energy above the relaxed shape (hartree)
C/N=C(\CC(F)F)C1CC1,C10–H21,2.040,2.651,-0.0923,0.0381
CO[C@](O)(CSC)c1ccc([N+](=O)[O-])cc1,C15–H28,2.039,1.794,0.1310,0.0140

**C/N=C(\CC(F)F)C1CC1**

atom x y z Fx Fy Fz
C1 3.306 -1.898 2.919 0.0002 0.0003 0.0000
N2 2.596 -0.212 0.884 -0.0004 -0.0005 -0.0004
C3 0.599 -0.541 -0.409 0.0017 -0.0009 0.0005
C4 -1.302 -2.664 -0.140 -0.0005 0.0003 -0.0004
C5 -3.613 -1.784 1.275 -0.0003 0.0008 -0.0001
F6 -5.367 -3.660 1.337 0.0000 -0.0003 0.0000
F7 -2.997 -1.253 3.713 0.0000 -0.0002 -0.0001
C8 -0.101 1.396 -2.328 -0.0001 0.0012 0.0048
C9 1.757 3.417 -3.032 0.0007 0.0019 0.0037
C10 -0.451 4.093 -1.411 0.0166 0.0096 0.0771
H11 5.081 -2.816 2.419 -0.0003 0.0001 0.0001
H12 3.665 -0.756 4.592 -0.0001 -0.0002 -0.0002
H13 1.914 -3.335 3.414 0.0002 0.0000 0.0000
H14 -0.549 -4.305 0.837 0.0001 -0.0001 0.0000
H15 -1.915 -3.259 -2.015 0.0000 0.0000 0.0002
H16 -4.499 -0.108 0.471 0.0002 -0.0002 0.0002
H17 -1.391 0.767 -3.782 -0.0011 0.0000 0.0000
H18 3.575 3.283 -2.119 0.0001 -0.0007 -0.0003
H19 1.751 4.049 -4.971 -0.0001 0.0008 0.0002
H20 -1.967 5.186 -2.227 -0.0004 0.0019 0.0044
H21 0.018 4.489 1.168 -0.0167 -0.0137 -0.0897

**CO[C@](O)(CSC)c1ccc([N+](=O)[O-])cc1**

atom x y z Fx Fy Fz
C1 -2.938 1.741 3.455 0.0001 -0.0001 -0.0007
O2 -0.623 0.376 3.405 -0.0001 0.0001 0.0003
C3 -0.428 -1.373 1.402 -0.0006 -0.0002 0.0003
O4 -2.432 -3.082 1.402 0.0000 0.0000 0.0001
C5 2.097 -2.741 1.807 -0.0001 -0.0006 -0.0002
S6 2.069 -4.954 4.396 0.0001 -0.0001 -0.0002
C7 2.580 -2.899 7.065 -0.0002 0.0006 -0.0001
C8 -0.387 -0.039 -1.137 0.0003 0.0001 -0.0002
C9 -1.645 -1.030 -3.226 0.0002 0.0004 0.0005
C10 -1.500 0.172 -5.555 0.0003 0.0006 -0.0009
C11 -0.072 2.357 -5.751 -0.0012 -0.0022 0.0012
N12 0.095 3.634 -8.210 -0.0001 -0.0002 0.0007
O13 -1.087 2.722 -9.970 -0.0001 -0.0001 -0.0006
O14 1.406 5.531 -8.343 0.0001 -0.0001 0.0009
C15 1.203 3.387 -3.705 -0.0679 -0.1062 0.0129
C16 1.032 2.169 -1.391 -0.0012 -0.0016 -0.0003
H17 -4.543 0.465 3.606 0.0001 0.0001 0.0001
H18 -2.850 2.953 5.106 0.0000 0.0001 0.0002
H19 -3.154 2.904 1.764 0.0000 -0.0001 0.0003
H20 -2.096 -4.244 2.778 0.0000 0.0000 -0.0002
H21 3.604 -1.366 2.070 0.0004 0.0003 0.0000
H22 2.509 -3.855 0.125 -0.0002 0.0002 0.0003
H23 4.334 -1.857 6.820 0.0001 -0.0001 0.0000
H24 1.017 -1.597 7.305 0.0001 -0.0001 0.0000
H25 2.749 -4.121 8.707 0.0000 -0.0002 0.0002
H26 -2.748 -2.730 -3.014 -0.0002 -0.0003 0.0000
H27 -2.464 -0.552 -7.198 -0.0002 -0.0002 0.0000
H28 2.159 4.890 -3.919 0.0699 0.1098 -0.0146
H29 1.979 2.946 0.244 0.0002 0.0002 -0.0001